Conformers (computed, gas phase, atoms numbered as in the SMILES, hydrogens last, ±0.1 kcal/mol)

**CC=C=CCOC**

conformer  shape                                 ΔE (kcal/mol)
1          C3-C4-C5-O6 122°; C4-C5-O6-C7 -70°    0.00
2          C3-C4-C5-O6 -122°; C4-C5-O6-C7 70°    0.05
3          C3-C4-C5-O6 124°; C4-C5-O6-C7 178°    0.61
4          C3-C4-C5-O6 -125°; C4-C5-O6-C7 -178°  0.67

17
CC=C=CCOC conformer 1, 0.00 kcal/mol
C -1.15 0.64 -2.43
C -1.35 1.27 -1.08
C -0.51 1.14 -0.09
C 0.32 0.99 0.92
C 0.19 -0.13 1.92
O 1.35 -0.94 1.98
C 1.51 -1.72 0.82
H -1.12 1.40 -3.21
H -1.98 -0.03 -2.67
H -0.23 0.07 -2.47
H -2.24 1.86 -0.93
H 1.14 1.68 1.06
H 0.08 0.29 2.92
H -0.69 -0.73 1.69
H 2.39 -2.33 0.97
H 1.65 -1.10 -0.07
H 0.64 -2.37 0.66

17
CC=C=CCOC conformer 2, 0.05 kcal/mol
C -2.96 0.00 -1.11
C -1.75 0.72 -0.60
C -0.53 0.26 -0.71
C 0.68 -0.23 -0.81
C 1.30 -1.11 0.24
O 2.51 -0.58 0.76
C 2.29 0.56 1.56
H -2.69 -0.96 -1.55
H -3.67 -0.18 -0.30
H -3.48 0.60 -1.86
H -1.89 1.68 -0.13
H 1.29 -0.00 -1.68
H 0.58 -1.28 1.05
H 1.58 -2.07 -0.19
H 3.26 0.87 1.95
H 1.85 1.38 0.98
H 1.62 0.33 2.39

17
CC=C=CCOC conformer 3, 0.61 kcal/mol
C -2.38 2.27 0.13
C -0.97 2.26 -0.39
C -0.32 1.18 -0.74
C 0.32 0.09 -1.08
C 1.16 -0.69 -0.13
O 0.70 -2.02 -0.11
C 1.49 -2.82 0.75
H -3.02 2.85 -0.52
H -2.77 1.25 0.20
H -2.42 2.72 1.12
H -0.46 3.22 -0.48
H 0.26 -0.28 -2.10
H 1.11 -0.25 0.87
H 2.21 -0.67 -0.45
H 1.45 -2.45 1.78
H 2.53 -2.84 0.42
H 1.09 -3.83 0.71

17
CC=C=CCOC conformer 4, 0.67 kcal/mol
C 0.73 2.54 -2.20
C 1.27 1.26 -1.64
C 0.53 0.29 -1.17
C -0.23 -0.66 -0.68
C -0.65 -0.72 0.75
O -0.27 -1.97 1.28
C -0.69 -2.10 2.62
H 1.05 2.68 -3.24
H -0.35 2.56 -2.17
H 1.11 3.40 -1.63
H 2.35 1.13 -1.64
H -0.58 -1.46 -1.33
H -1.74 -0.60 0.83
H -0.18 0.10 1.31
H -1.77 -2.02 2.71
H -0.22 -1.34 3.25
H -0.37 -3.08 2.96

**CC=C=COc1ccccc1**

conformer  shape                               ΔE (kcal/mol)
1          C3-C4-O5-C6 8°; C4-O5-C6-C7 -115°   0.00
2          C3-C4-O5-C6 8°; C4-O5-C6-C7 66°     0.00
3          C3-C4-O5-C6 -142°; C4-O5-C6-C7 23°  0.04
4          C3-C4-O5-C6 2°; C4-O5-C6-C7 -95°    0.07

**CCC=C=CC#N**

conformer  shape              ΔE (kcal/mol)
1          C1-C2-C3-C4 2°     0.00
2          C1-C2-C3-C4 118°   0.40
3          C1-C2-C3-C4 -119°  0.47

14
CCC=C=CC#N conformer 1, 0.00 kcal/mol
C -0.76 -0.33 -1.54
C -0.45 1.10 -1.12
C 0.33 1.20 0.16
C 0.74 0.18 0.86
C 1.16 -0.85 1.56
C 0.35 -1.45 2.58
N -0.28 -1.95 3.40
H 0.16 -0.89 -1.71
H -1.34 -0.34 -2.46
H -1.33 -0.84 -0.77
H 0.12 1.61 -1.90
H -1.37 1.67 -1.00
H 0.56 2.19 0.54
H 2.13 -1.29 1.38

14
CCC=C=CC#N conformer 2, 0.40 kcal/mol
C -2.19 0.17 -0.32
C -1.06 -0.86 -0.21
C 0.21 -0.33 -0.80
C 1.31 -0.14 -0.13
C 2.41 0.04 0.57
C 2.68 1.28 1.24
N 2.93 2.26 1.79
H -1.94 1.07 0.23
H -3.12 -0.24 0.08
H -2.36 0.44 -1.36
H -0.89 -1.12 0.83
H -1.34 -1.77 -0.74
H 0.21 -0.07 -1.86
H 3.16 -0.74 0.65

14
CCC=C=CC#N conformer 3, 0.47 kcal/mol
C -0.97 -0.48 -2.11
C 0.11 0.19 -1.26
C 0.40 -0.60 -0.02
C 0.25 -0.14 1.19
C 0.09 0.33 2.41
C 1.14 1.00 3.10
N 1.98 1.55 3.69
H -1.14 0.08 -3.03
H -0.68 -1.49 -2.38
H -1.91 -0.54 -1.56
H -0.19 1.20 -0.99
H 1.03 0.27 -1.84
H 0.75 -1.62 -0.14
H -0.86 0.23 2.93

**CCC=C=CC(=O)O**

conformer  shape                                                   ΔE (kcal/mol)
1          C1-C2-C3-C4 0°; C4-C5-C6-O7 -178°; C5-C6-O8-H16 -180°   0.00
2          C1-C2-C3-C4 -114°; C4-C5-C6-O7 -1°; C5-C6-O8-H16 -180°  0.69
3          C1-C2-C3-C4 120°; C4-C5-C6-O7 178°; C5-C6-O8-H16 -1°    2.95
4          C1-C2-C3-C4 117°; C4-C5-C6-O7 -178°; C5-C6-O8-H16 0°    2.99

16
CCC=C=CC(=O)O conformer 1, 0.00 kcal/mol
C -1.92 -0.21 0.68
C -1.84 0.42 -0.70
C -0.48 0.29 -1.34
C 0.54 -0.30 -0.79
C 1.56 -0.91 -0.23
C 2.53 -0.21 0.64
O 3.49 -0.75 1.13
O 2.24 1.09 0.83
H -1.70 -1.27 0.64
H -1.21 0.25 1.36
H -2.92 -0.08 1.10
H -2.08 1.49 -0.64
H -2.58 -0.02 -1.37
H -0.34 0.74 -2.32
H 1.76 -1.96 -0.39
H 2.94 1.43 1.40

16
CCC=C=CC(=O)O conformer 2, 0.69 kcal/mol
C 0.44 -1.37 -2.19
C 1.26 -0.36 -1.39
C 1.07 -0.58 0.09
C 0.49 0.27 0.89
C -0.13 1.12 1.67
C -1.60 1.05 1.85
O -2.34 0.27 1.31
O -2.02 1.99 2.72
H 0.60 -1.22 -3.26
H 0.73 -2.39 -1.95
H -0.62 -1.25 -1.98
H 0.96 0.66 -1.64
H 2.32 -0.46 -1.63
H 1.42 -1.52 0.51
H 0.40 1.89 2.21
H -2.98 1.88 2.78

16
CCC=C=CC(=O)O conformer 3, 2.95 kcal/mol
C -0.49 -1.19 2.09
C -0.79 0.18 1.50
C 0.38 0.71 0.71
C 0.33 1.01 -0.56
C 0.27 1.24 -1.85
C 0.56 0.19 -2.87
O 0.48 0.39 -4.05
O 0.92 -1.02 -2.39
H -0.32 -1.92 1.30
H 0.40 -1.16 2.72
H -1.33 -1.54 2.69
H -1.01 0.89 2.30
H -1.67 0.15 0.86
H 1.32 0.85 1.23
H 0.01 2.21 -2.26
H 0.94 -0.98 -1.42

16
CCC=C=CC(=O)O conformer 4, 2.99 kcal/mol
C 0.35 1.93 -1.91
C 0.30 1.46 -0.46
C -0.68 0.33 -0.28
C -0.34 -0.88 0.09
C 0.01 -2.07 0.52
C 0.02 -2.41 1.97
O 0.36 -3.49 2.37
O -0.38 -1.45 2.82
H -0.63 2.27 -2.24
H 1.04 2.77 -2.02
H 0.68 1.13 -2.57
H 1.29 1.13 -0.13
H 0.00 2.29 0.18
H -1.72 0.52 -0.52
H 0.31 -2.86 -0.14
H -0.62 -0.66 2.32

**CCC=C=CC(F)(F)F**

conformer  shape                                ΔE (kcal/mol)
1          C1-C2-C3-C4 0°; C4-C5-C6-F7 -2°      0.00
2          C1-C2-C3-C4 116°; C4-C5-C6-F7 1°     0.41
3          C1-C2-C3-C4 -119°; C4-C5-C6-F7 120°  0.51

16
CCC=C=CC(F)(F)F conformer 1, 0.00 kcal/mol
C -1.80 -0.95 -0.23
C -1.36 -0.85 1.22
C 0.06 -0.38 1.39
C 0.87 -0.09 0.40
C 1.66 0.22 -0.59
C 1.73 1.60 -1.15
F 0.87 2.44 -0.57
F 1.47 1.59 -2.47
F 2.96 2.12 -1.01
H -1.72 0.01 -0.74
H -1.19 -1.67 -0.78
H -2.84 -1.28 -0.29
H -1.47 -1.81 1.72
H -2.00 -0.15 1.76
H 0.44 -0.28 2.40
H 2.32 -0.51 -1.05

16
CCC=C=CC(F)(F)F conformer 2, 0.41 kcal/mol
C 2.36 0.30 -0.94
C 1.74 0.16 0.44
C 0.43 0.90 0.53
C -0.72 0.33 0.73
C -1.87 -0.27 0.92
C -2.70 -0.78 -0.22
F -2.13 -0.58 -1.40
F -3.90 -0.19 -0.24
F -2.92 -2.09 -0.09
H 3.32 -0.22 -0.99
H 1.71 -0.12 -1.71
H 2.54 1.35 -1.19
H 2.42 0.55 1.20
H 1.57 -0.89 0.67
H 0.45 1.98 0.39
H -2.29 -0.42 1.90

16
CCC=C=CC(F)(F)F conformer 3, 0.51 kcal/mol
C -1.37 -0.47 2.43
C -0.40 0.35 1.59
C -0.80 0.37 0.14
C -0.06 -0.10 -0.83
C 0.69 -0.57 -1.79
C 1.68 0.29 -2.52
F 2.92 -0.19 -2.38
F 1.68 1.55 -2.09
F 1.42 0.31 -3.84
H -1.38 -1.51 2.10
H -2.39 -0.08 2.34
H -1.09 -0.45 3.48
H 0.61 -0.05 1.67
H -0.38 1.38 1.95
H -1.77 0.78 -0.11
H 0.65 -1.60 -2.11

**CCC=C=CC(N)=O**

conformer  shape                                                   ΔE (kcal/mol)
1          C1-C2-C3-C4 -3°; C4-C5-C6-N7 -2°; C5-C6-N7-H16 171°     0.00
2          C1-C2-C3-C4 -118°; C4-C5-C6-N7 0°; C5-C6-N7-H16 172°    0.45
3          C1-C2-C3-C4 117°; C4-C5-C6-N7 0°; C5-C6-N7-H16 8°       0.48
4          C1-C2-C3-C4 119°; C4-C5-C6-N7 180°; C5-C6-N7-H16 -173°  2.55

17
CCC=C=CC(N)=O conformer 1, 0.00 kcal/mol
C 0.43 0.68 -1.99
C -1.06 0.59 -1.70
C -1.40 -0.22 -0.48
C -0.52 -0.85 0.26
C 0.38 -1.44 1.00
C 1.05 -0.79 2.16
N 0.71 0.50 2.40
O 1.88 -1.39 2.83
H 0.61 1.27 -2.88
H 0.85 -0.31 -2.15
H 0.96 1.13 -1.15
H -1.59 0.16 -2.55
H -1.48 1.60 -1.57
H -2.45 -0.29 -0.20
H 0.68 -2.46 0.82
H 1.05 0.92 3.25
H -0.09 0.91 1.94

17
CCC=C=CC(N)=O conformer 2, 0.45 kcal/mol
C 1.11 2.30 -0.37
C 0.05 1.83 0.62
C 0.34 0.44 1.13
C -0.44 -0.59 0.94
C -1.22 -1.62 0.69
C -1.08 -2.49 -0.51
N -0.09 -2.16 -1.38
O -1.84 -3.43 -0.69
H 2.10 2.30 0.09
H 0.90 3.32 -0.70
H 1.14 1.66 -1.24
H 0.01 2.51 1.47
H -0.94 1.84 0.15
H 1.26 0.30 1.68
H -2.01 -1.90 1.37
H 0.10 -2.81 -2.13
H 0.61 -1.49 -1.12

17
CCC=C=CC(N)=O conformer 3, 0.48 kcal/mol
C -2.29 -0.99 1.64
C -0.81 -0.80 1.33
C -0.56 -0.74 -0.15
C -0.08 0.30 -0.78
C 0.44 1.35 -1.38
C 1.90 1.55 -1.58
N 2.71 0.57 -1.10
O 2.33 2.54 -2.13
H -2.88 -0.16 1.26
H -2.46 -1.06 2.71
H -2.67 -1.91 1.18
H -0.44 0.12 1.79
H -0.24 -1.63 1.75
H -0.82 -1.62 -0.74
H -0.18 2.14 -1.77
H 2.33 -0.29 -0.74
H 3.69 0.63 -1.29

17
CCC=C=CC(N)=O conformer 4, 2.55 kcal/mol
C 3.16 0.16 -0.23
C 1.81 0.87 -0.19
C 0.75 0.08 -0.90
C -0.33 -0.37 -0.32
C -1.42 -0.80 0.26
C -2.65 0.05 0.29
N -3.71 -0.54 0.93
O -2.71 1.16 -0.18
H 3.93 0.76 0.26
H 3.48 -0.01 -1.26
H 3.11 -0.80 0.28
H 1.90 1.85 -0.67
H 1.51 1.05 0.84
H 0.90 -0.13 -1.95
H -1.44 -1.77 0.74
H -4.59 -0.06 0.89
H -3.69 -1.51 1.17